# Vibrations (calculated, isolated molecules, harmonic)

## C=CCCOC(=O)CC(N)=O, C7H11NO3

Harmonic vibrations (cm^-1): 20, 38, 62, 82, 98, 138, 208, 278, 329, 374, 396, 424, 428, 478, 526, 570, 636, 656, 687, 765, 843, 876, 912, 941, 946, 974, 998, 1014, 1030, 1071, 1128, 1176, 1188, 1249, 1267, 1296, 1326, 1349, 1370, 1377, 1418, 1457, 1467, 1484, 1504, 1627, 1694, 1772, 1774, 3039, 3073, 3087, 3096, 3144, 3152, 3157, 3176, 3238, 3566, 3714
Zero-point energy: 473.5 kJ/mol
Entropy at 298.15 K (vibrations below 60 cm^-1 counted as 60): 452.7 J/(mol K)
Rotational constants (GHz): 1.668, 0.765, 0.656

## CC(=O)Nc1csc(CO)n1, C6H8N2O2S

Harmonic vibrations (cm^-1): 17, 32, 64, 88, 126, 190, 222, 290, 334, 341, 374, 395, 507, 528, 554, 592, 627, 691, 740, 764, 810, 884, 969, 1006, 1022, 1043, 1059, 1089, 1162, 1184, 1250, 1263, 1336, 1343, 1408, 1466, 1479, 1497, 1508, 1525, 1567, 1601, 1757, 3012, 3059, 3078, 3139, 3159, 3300, 3650, 3767
Zero-point energy: 376.0 kJ/mol
Entropy at 298.15 K (vibrations below 60 cm^-1 counted as 60): 447.8 J/(mol K)
Rotational constants (GHz): 2.030, 0.523, 0.419

## C=Cc1ncc(OC)cn1, C7H8N2O

Harmonic vibrations (cm^-1): 62, 109, 150, 185, 255, 264, 360, 427, 428, 470, 506, 580, 649, 652, 740, 835, 855, 927, 961, 970, 1024, 1039, 1047, 1083, 1183, 1207, 1221, 1269, 1308, 1317, 1328, 1428, 1441, 1475, 1497, 1508, 1516, 1594, 1634, 1682, 3026, 3097, 3160, 3167, 3175, 3196, 3197, 3258
Zero-point energy: 373.6 kJ/mol
Entropy at 298.15 K (vibrations below 60 cm^-1 counted as 60): 389.0 J/(mol K)
Rotational constants (GHz): 4.848, 0.746, 0.649